# Geometry and vibrations, computed (isolated molecules, Å, at the energy minimum)

## C[C@H]1[C@@H]2COCO[C@]2(C(F)F)[C@H]2O[C@]21C(F)F, C10H12F4O3

Frequencies (harmonic, cm-1): 45, 66, 72, 91, 130, 149, 180, 186, 216, 245, 268, 273, 283, 319, 366, 391, 426, 434, 460, 538, 565, 576, 598, 621, 677, 737, 773, 797, 810, 882, 905, 951, 964, 1006, 1026, 1044, 1050, 1085, 1091, 1110, 1115, 1121, 1137, 1151, 1158, 1178, 1200, 1212, 1244, 1256, 1282, 1295, 1309, 1341, 1357, 1370, 1376, 1392, 1398, 1404, 1406, 1421, 1429, 1448, 1503, 1507, 1510, 1514, 1534, 3031, 3034, 3041, 3053, 3064, 3098, 3108, 3111, 3114, 3139, 3164, 3189
Zero-point energy: 586.9 kJ/mol
Entropy at 298.15 K (vibrations below 60 cm^-1 counted as 60): 509.0 J/(mol K)
Rotational constants (GHz): 0.774, 0.361, 0.320

29
C10H12F4O3
C -0.4840 0.1131 -2.5838
C 0.1998 -0.0676 -1.2373
C -0.4899 0.7397 -0.1188
C 0.0224 2.1680 -0.0213
O 1.3339 2.1854 0.5210
C 1.3152 1.6512 1.8068
O 0.9885 0.2743 1.8046
C -0.2439 -0.0452 1.1895
C -1.4134 0.0572 2.1550
F -1.1411 -0.6178 3.2945
F -1.6490 1.3533 2.5032
C -0.0818 -1.4763 0.7291
O -1.1035 -1.8815 -0.1900
C 0.1769 -1.4790 -0.7040
C 0.9412 -2.5971 -1.3377
F 2.2522 -2.2604 -1.4180
F 0.5059 -2.8115 -2.6051
H 0.0653 -0.3799 -3.3820
H -0.5605 1.1723 -2.8301
H -1.4911 -0.3030 -2.5523
H 1.2472 0.2393 -1.2947
H -1.5641 0.7589 -0.3155
H 0.0874 2.6180 -1.0099
H -0.6399 2.7772 0.6001
H 2.3214 1.7117 2.2050
H 0.6075 2.2019 2.4330
H -2.3260 -0.3492 1.7187
H 0.2792 -2.2245 1.4217
H 0.8440 -3.5285 -0.7820

## C[C@H]1[C@H]2N[C@H]2[C@@](Cl)(OC(F)(F)F)[C@@H]1/N=N/c1nnno1, C8H8ClF3N6O2

Frequencies (harmonic, cm-1): 18, 29, 36, 56, 77, 94, 114, 120, 161, 180, 215, 234, 241, 257, 272, 320, 353, 377, 408, 425, 473, 480, 535, 546, 626, 632, 648, 678, 688, 698, 729, 745, 758, 838, 848, 872, 890, 919, 930, 969, 978, 1022, 1036, 1047, 1082, 1092, 1103, 1120, 1125, 1148, 1158, 1186, 1210, 1222, 1252, 1274, 1283, 1312, 1342, 1354, 1362, 1383, 1388, 1409, 1420, 1439, 1503, 1509, 1562, 1571, 3043, 3055, 3101, 3121, 3126, 3191, 3216, 3532
Zero-point energy: 489.1 kJ/mol
Entropy at 298.15 K (vibrations below 60 cm^-1 counted as 60): 568.5 J/(mol K)
Rotational constants (GHz): 0.497, 0.192, 0.166

28
C8H8ClF3N6O2
C -1.9448 -1.0043 1.5262
C -0.4594 -0.7974 1.2966
C 0.3202 -2.0748 1.0711
N 0.1196 -2.6047 -0.2891
C 1.3468 -1.8648 0.0332
C 1.2641 -0.4169 -0.3873
Cl 2.4823 0.4718 0.5737
O 1.4176 -0.1114 -1.7579
C 2.3073 -0.8127 -2.4968
F 2.4368 -0.1916 -3.6511
F 1.8922 -2.0573 -2.7351
F 3.5030 -0.9064 -1.9202
C -0.1621 -0.0052 0.0078
N -0.2935 1.4208 0.2435
N -1.3475 1.8677 -0.2553
C -1.5122 3.2418 0.0052
N -2.5527 3.9085 -0.3844
N -2.3059 5.1815 0.0716
N -1.2133 5.2602 0.6772
O -0.6265 3.9699 0.6657
H -2.3693 -1.5937 0.7144
H -2.4743 -0.0533 1.5713
H -2.1174 -1.5294 2.4647
H -0.0080 -0.2614 2.1351
H 0.4845 -2.7620 1.8882
H 0.3338 -3.5944 -0.3179
H 2.3071 -2.3561 0.0420
H -0.8284 -0.3244 -0.7922

## C[C@H]1[C@H]2SCCC[C@H](O)C[C@H]2C[C@@H]2CNC[C@H](N)[C@@H]21, C15H28N2OS

Frequencies (harmonic, cm-1): 63, 76, 81, 115, 124, 159, 184, 192, 202, 215, 232, 244, 269, 275, 287, 298, 306, 324, 334, 349, 376, 377, 410, 431, 436, 494, 505, 508, 538, 578, 590, 626, 683, 694, 721, 788, 813, 835, 843, 856, 864, 868, 879, 902, 939, 957, 965, 972, 985, 992, 1025, 1034, 1049, 1058, 1064, 1074, 1085, 1102, 1108, 1119, 1129, 1142, 1154, 1166, 1173, 1183, 1191, 1215, 1216, 1236, 1246, 1265, 1273, 1288, 1293, 1300, 1307, 1320, 1322, 1332, 1333, 1342, 1351, 1360, 1365, 1375, 1384, 1397, 1401, 1404, 1412, 1414, 1418, 1423, 1435, 1439, 1471, 1485, 1487, 1489, 1491, 1496, 1500, 1501, 1506, 1513, 1654, 2922, 2979, 2997, 3001, 3016, 3017, 3024, 3027, 3029, 3035, 3035, 3040, 3042, 3051, 3058, 3063, 3069, 3078, 3082, 3083, 3092, 3096, 3100, 3159, 3490, 3502, 3577, 3842
Zero-point energy: 1121.9 kJ/mol
Entropy at 298.15 K (vibrations below 60 cm^-1 counted as 60): 563.0 J/(mol K)
Rotational constants (GHz): 0.649, 0.232, 0.188

47
C15H28N2OS
C -1.9393 -1.4110 1.4067
C -0.6934 -1.1355 0.5708
C -0.8666 0.1747 -0.2261
S -1.0032 1.6031 0.9125
C -2.4504 2.4585 0.2394
C -2.4264 2.7433 -1.2544
C -1.2538 3.5634 -1.7763
C 0.1287 2.9135 -1.7868
O 0.8820 3.7453 -2.6811
C 0.1353 1.4589 -2.2798
C 0.2670 0.3324 -1.2452
C 1.6031 0.3776 -0.5080
C 1.8222 -0.8408 0.3882
C 2.1377 -2.0960 -0.4371
N 2.3678 -3.3029 0.3497
C 1.2871 -3.5296 1.3010
C 1.0172 -2.3203 2.1902
N 0.0241 -2.6708 3.2018
C 0.6375 -1.0912 1.3489
H -1.9377 -2.4221 1.7996
H -2.0110 -0.7183 2.2449
H -2.8285 -1.2721 0.7878
H -0.6276 -1.9249 -0.1856
H -1.8255 0.1140 -0.7451
H -2.4874 3.3930 0.8016
H -3.3434 1.8858 0.4934
H -2.4962 1.8039 -1.8048
H -3.3469 3.2850 -1.4878
H -1.4608 3.8209 -2.8179
H -1.1859 4.5072 -1.2313
H 0.5743 2.9697 -0.7952
H 1.8071 3.5089 -2.5947
H -0.7407 1.2807 -2.9092
H 0.9959 1.3593 -2.9467
H 0.2456 -0.5912 -1.8354
H 1.6434 1.2831 0.1029
H 2.4195 0.4447 -1.2341
H 2.7045 -0.6455 1.0083
H 1.3212 -2.3121 -1.1292
H 3.0229 -1.9105 -1.0480
H 3.2363 -3.2009 0.8615
H 0.3792 -3.7879 0.7506
H 1.5394 -4.3935 1.9186
H 1.9818 -2.0569 2.6524
H 0.4346 -3.3070 3.8733
H -0.2624 -1.8481 3.7176
H 0.5715 -0.2378 2.0378

## C[C@H]1[C@H]2SCCC[C@@H](O)C[C@H]2C[C@H]2CNC[C@@H](N)[C@@H]21, C15H28N2OS

Frequencies (harmonic, cm-1): 51, 57, 91, 99, 114, 167, 185, 188, 207, 217, 234, 238, 244, 252, 271, 283, 298, 311, 316, 374, 393, 413, 437, 446, 455, 481, 489, 515, 548, 566, 582, 636, 642, 667, 737, 798, 828, 838, 841, 861, 875, 889, 906, 934, 951, 958, 971, 984, 994, 1010, 1022, 1039, 1052, 1063, 1071, 1084, 1088, 1108, 1120, 1135, 1137, 1148, 1158, 1169, 1175, 1186, 1193, 1214, 1224, 1235, 1241, 1259, 1264, 1271, 1282, 1295, 1297, 1299, 1316, 1327, 1332, 1340, 1354, 1357, 1367, 1377, 1380, 1393, 1397, 1399, 1404, 1413, 1415, 1420, 1424, 1447, 1462, 1475, 1478, 1490, 1492, 1497, 1500, 1502, 1508, 1521, 1658, 2943, 2961, 2967, 2979, 2984, 2991, 2999, 3008, 3012, 3026, 3030, 3033, 3036, 3046, 3054, 3056, 3077, 3080, 3085, 3086, 3094, 3103, 3114, 3141, 3472, 3557, 3558, 3839
Zero-point energy: 1121.2 kJ/mol
Entropy at 298.15 K (vibrations below 60 cm^-1 counted as 60): 567.3 J/(mol K)
Rotational constants (GHz): 0.683, 0.211, 0.181

47
C15H28N2OS
C -2.2969 1.3230 0.7130
C -0.9999 0.5367 0.8520
C -0.7762 -0.3873 -0.3564
S -0.6398 0.5463 -1.9223
C -1.8205 -0.3521 -2.9613
C -1.4650 -1.7725 -3.3948
C -1.5643 -2.8421 -2.2989
C -0.2463 -3.2971 -1.6810
O 0.3341 -4.1532 -2.6698
C 0.7660 -2.2235 -1.3051
C 0.4378 -1.2996 -0.1362
C 1.6629 -0.4393 0.1648
C 1.4612 0.5186 1.3292
C 2.7241 1.3596 1.5390
N 2.4075 2.6122 2.2297
C 1.3214 2.4256 3.1782
C 0.0223 2.3147 2.3733
N -0.4772 3.6105 1.9178
C 0.2284 1.4052 1.1411
H -3.1255 0.6404 0.5129
H -2.5244 1.8824 1.6173
H -2.2324 2.0358 -0.1060
H -1.1080 -0.1414 1.7115
H -1.6789 -0.9864 -0.4604
H -2.7889 -0.3430 -2.4559
H -1.9138 0.2835 -3.8426
H -0.4735 -1.7902 -3.8486
H -2.1661 -2.0323 -4.1910
H -2.0005 -3.7476 -2.7222
H -2.2509 -2.5192 -1.5162
H -0.4812 -3.8899 -0.7878
H 1.2342 -4.3513 -2.4044
H 1.6938 -2.7461 -1.0438
H 0.9892 -1.6187 -2.1860
H 0.2156 -1.9125 0.7477
H 1.9021 0.1387 -0.7344
H 2.5248 -1.0832 0.3629
H 1.2872 -0.0837 2.2293
H 3.4579 0.7552 2.0884
H 3.1604 1.6014 0.5671
H 3.2301 2.9806 2.6833
H 1.4599 1.5418 3.8189
H 1.2633 3.2959 3.8323
H -0.7445 1.8731 3.0173
H 0.2687 4.0678 1.4040
H -0.6790 4.2020 2.7155
H 0.4007 2.0610 0.2787

## C[C@H]1[C@@H]2SCCC[C@H](O)C[C@H]2C[C@H]2CNC[C@H](N)[C@H]21, C15H28N2OS

Frequencies (harmonic, cm-1): 46, 52, 80, 92, 128, 167, 185, 204, 225, 229, 239, 271, 272, 274, 280, 306, 312, 319, 359, 370, 384, 402, 410, 423, 439, 452, 485, 508, 515, 542, 592, 612, 658, 673, 785, 822, 828, 832, 841, 862, 873, 898, 905, 929, 934, 944, 958, 970, 995, 1024, 1032, 1040, 1048, 1064, 1081, 1083, 1094, 1111, 1113, 1126, 1130, 1141, 1154, 1171, 1174, 1180, 1194, 1222, 1229, 1231, 1251, 1252, 1260, 1273, 1283, 1288, 1293, 1310, 1319, 1323, 1339, 1348, 1352, 1358, 1371, 1373, 1380, 1383, 1389, 1390, 1406, 1412, 1419, 1422, 1439, 1449, 1482, 1486, 1488, 1496, 1497, 1498, 1504, 1506, 1508, 1514, 1656, 2906, 2931, 2969, 2984, 2988, 3008, 3011, 3015, 3031, 3037, 3038, 3048, 3052, 3059, 3061, 3063, 3066, 3070, 3081, 3090, 3097, 3113, 3114, 3153, 3478, 3542, 3565, 3828
Zero-point energy: 1122.3 kJ/mol
Entropy at 298.15 K (vibrations below 60 cm^-1 counted as 60): 563.2 J/(mol K)
Rotational constants (GHz): 0.484, 0.274, 0.222

47
C15H28N2OS
C -0.0216 1.8390 -2.5243
C 0.6361 0.7594 -1.6660
C 0.6084 1.0447 -0.1522
S 1.1966 2.7520 0.0895
C 0.6968 3.2558 1.7669
C -0.6084 2.6832 2.3272
C -0.4402 1.5174 3.3031
C 0.0062 0.1813 2.7240
O 0.0159 -0.8068 3.7572
C 1.4154 0.1887 2.1253
C 1.4599 0.0171 0.6057
C 1.0919 -1.4239 0.2434
C 1.0374 -1.6761 -1.2593
C 0.6214 -3.1071 -1.5731
N -0.7604 -3.3145 -1.1635
C -1.6484 -2.4327 -1.9003
C -1.3505 -0.9680 -1.5735
N -2.2853 -0.0606 -2.2336
C 0.1081 -0.6627 -1.9461
H -0.1301 1.4774 -3.5488
H -1.0090 2.0982 -2.1537
H 0.5875 2.7393 -2.5514
H 1.6957 0.7252 -1.9514
H -0.4334 1.0119 0.1744
H 0.6006 4.3354 1.6558
H 1.5126 3.0804 2.4669
H -1.1042 3.4855 2.8763
H -1.2873 2.4156 1.5152
H -1.4030 1.3565 3.7988
H 0.2705 1.7979 4.0852
H -0.7153 -0.1244 1.9569
H -0.8480 -0.8096 4.1758
H 1.9474 1.0927 2.4166
H 1.9520 -0.6459 2.5782
H 2.4925 0.1925 0.2848
H 1.8351 -2.0884 0.6928
H 0.1365 -1.6994 0.6921
H 2.0412 -1.5248 -1.6702
H 0.7611 -3.2879 -2.6510
H 1.2577 -3.8074 -1.0300
H -1.0270 -4.2789 -1.3026
H -2.6804 -2.6571 -1.6246
H -1.5587 -2.5558 -2.9943
H -1.4865 -0.8415 -0.4973
H -2.1376 -0.0772 -3.2361
H -3.2348 -0.3770 -2.0772
H 0.1860 -0.8191 -3.0316

## C[C@H]1[C@H]2c3ncoc3N[C@H]2[C@@H](OC(F)(F)F)C[C@@]1(CO)N(C)C, C14H20F3N3O3

Frequencies (harmonic, cm-1): 31, 42, 54, 68, 77, 97, 114, 140, 160, 173, 184, 195, 214, 226, 263, 264, 284, 293, 303, 337, 342, 369, 378, 411, 418, 449, 467, 485, 496, 528, 547, 568, 594, 618, 624, 634, 657, 673, 688, 720, 734, 765, 777, 795, 821, 845, 860, 896, 908, 934, 964, 995, 1007, 1016, 1043, 1064, 1070, 1071, 1077, 1085, 1112, 1119, 1126, 1156, 1171, 1184, 1194, 1198, 1202, 1228, 1232, 1249, 1268, 1291, 1297, 1305, 1307, 1314, 1322, 1334, 1355, 1359, 1366, 1384, 1393, 1397, 1419, 1423, 1439, 1444, 1449, 1462, 1481, 1490, 1495, 1506, 1516, 1516, 1519, 1524, 1529, 1544, 1702, 2983, 2994, 3011, 3031, 3049, 3063, 3065, 3082, 3083, 3085, 3092, 3115, 3118, 3122, 3137, 3147, 3149, 3291, 3518, 3706
Zero-point energy: 921.6 kJ/mol
Entropy at 298.15 K (vibrations below 60 cm^-1 counted as 60): 618.1 J/(mol K)
Rotational constants (GHz): 0.278, 0.252, 0.154

43
C14H20F3N3O3
C -0.7794 0.4411 1.8742
C -1.1601 0.0136 0.4568
C -1.0495 1.1789 -0.5636
C -1.2694 2.5241 0.0576
N -2.2626 3.2741 0.6772
C -1.6117 4.2898 1.1436
O -0.2553 4.2935 0.9005
C -0.0938 3.1399 0.2195
N 1.0295 2.5681 -0.3604
C 0.3904 1.4683 -1.1533
C 1.2872 0.2388 -1.2983
O 2.6780 0.6335 -1.2288
C 3.2800 0.8532 -2.4043
F 2.6177 1.7250 -3.1719
F 3.4069 -0.2666 -3.1253
F 4.4874 1.3328 -2.1690
C 1.1059 -0.8142 -0.2262
C -0.3616 -1.2105 -0.0470
C -0.9397 -1.6704 -1.4017
O -0.2489 -2.7927 -1.8935
N -0.4371 -2.4206 0.8078
C -1.7658 -2.7374 1.3103
C 0.5557 -2.6198 1.8538
H -1.4416 1.2331 2.2184
H 0.2425 0.8166 1.9369
H -0.8718 -0.3892 2.5687
H -2.2167 -0.2687 0.4801
H -1.7159 0.9823 -1.4022
H -1.9912 5.1306 1.6941
H 1.7342 2.2459 0.2919
H 0.2296 1.9003 -2.1410
H 1.1116 -0.2142 -2.2729
H 1.5150 -0.4356 0.7109
H 1.6950 -1.6822 -0.5178
H -0.8636 -0.8934 -2.1586
H -2.0070 -1.8841 -1.2797
H -0.1225 -3.3496 -1.1129
H -2.0824 -2.0992 2.1445
H -1.7667 -3.7686 1.6615
H -2.5091 -2.6568 0.5213
H 0.4276 -3.6309 2.2395
H 1.5641 -2.5490 1.4587
H 0.4651 -1.9298 2.7006